Calculated positions (pm) and forces (nN, ±0.014), distorted molecules. Atoms in the order of the SMILES, hydrogens last

# CC(C)C(=O)CC(=O)CC#N

Energy above the relaxed shape: 975 zJ

| atom | x (pm) | y (pm) | z (pm) | Fx (nN) | Fy (nN) | Fz (nN) |
| --- | --- | --- | --- | --- | --- | --- |
| C1 | -56.8 | -252.0 | 114.2 | 6.691 | 0.680 | -10.950 |
| C2 | -71.5 | -108.7 | 100.6 | 8.324 | 8.289 | 5.701 |
| C3 | -193.5 | -40.9 | 39.6 | -3.251 | -8.145 | 3.622 |
| C4 | 70.7 | -44.4 | 32.5 | -15.195 | 8.031 | 8.490 |
| O5 | 108.8 | -78.7 | -65.7 | 8.551 | -9.383 | -14.093 |
| C6 | 80.3 | 113.4 | 48.9 | 9.798 | -8.652 | 6.505 |
| C7 | 185.2 | 153.2 | -43.1 | 2.265 | 5.337 | 0.547 |
| O8 | 299.4 | 190.5 | -4.1 | -5.016 | -2.490 | -3.392 |
| C9 | 120.6 | 164.0 | -178.5 | 9.777 | 2.977 | -6.020 |
| C10 | -12.8 | 184.2 | -190.3 | -18.146 | -1.305 | -1.664 |
| N11 | -135.4 | 179.1 | -209.1 | 11.255 | 1.090 | 1.895 |
| H12 | -67.6 | -305.2 | 15.0 | -0.683 | 1.201 | 0.709 |
| H13 | -119.9 | -294.2 | 169.3 | -8.196 | -5.401 | 7.993 |
| H14 | 43.3 | -287.1 | 130.6 | 0.881 | 0.623 | 1.522 |
| H15 | -39.1 | -57.8 | 207.3 | -2.736 | -1.985 | -2.869 |
| H16 | -219.9 | 62.0 | 44.7 | 1.035 | 1.113 | -0.648 |
| H17 | -210.5 | -102.1 | -49.9 | -0.339 | 1.938 | -0.839 |
| H18 | -275.4 | -94.9 | 111.7 | 2.093 | 2.254 | -2.396 |
| H19 | 159.4 | 82.9 | 130.2 | -2.744 | 3.047 | 1.033 |
| H20 | -1.9 | 165.7 | 74.0 | -3.878 | 2.845 | 1.363 |
| H21 | 163.1 | 249.3 | -247.4 | -0.132 | -1.550 | 2.580 |
| H22 | 151.7 | 82.8 | -246.0 | -0.361 | -0.517 | 0.911 |

# C=C[C@H](Cl)C[C@H](C=C)c1ccc(C(F)(F)F)cc1

Energy above the relaxed shape: 1764 zJ

| atom | x (pm) | y (pm) | z (pm) | Fx (nN) | Fy (nN) | Fz (nN) |
| --- | --- | --- | --- | --- | --- | --- |
| C1 | 93.7 | 383.3 | -115.3 | 2.787 | -0.072 | -3.255 |
| C2 | 179.5 | 277.2 | -104.2 | 2.524 | 3.293 | -0.546 |
| C3 | 162.3 | 159.1 | -15.4 | 0.371 | -1.994 | -3.066 |
| Cl4 | 292.6 | 153.8 | 117.1 | -2.102 | 0.184 | -1.334 |
| C5 | 182.1 | 27.9 | -114.8 | -16.482 | 0.869 | 13.108 |
| C6 | 130.7 | -106.1 | -46.2 | 4.827 | 15.951 | 15.833 |
| C7 | 137.5 | -219.1 | -102.4 | 5.736 | -9.155 | -23.858 |
| C8 | 178.2 | -229.6 | -256.0 | -2.964 | 11.396 | 11.344 |
| C9 | 4.9 | -95.1 | 36.5 | -5.682 | 1.640 | -1.138 |
| C10 | -13.4 | -78.1 | 185.1 | 7.693 | 0.379 | -7.622 |
| C11 | -132.7 | -51.1 | 231.6 | -6.367 | -2.292 | 7.146 |
| C12 | -250.9 | -73.8 | 147.3 | 2.106 | 5.595 | 10.667 |
| C13 | -388.8 | -42.5 | 208.4 | 23.604 | -19.388 | 22.226 |
| F14 | -454.9 | 11.3 | 142.8 | -22.264 | 19.624 | -19.414 |
| F15 | -378.4 | 11.5 | 350.1 | -0.448 | -0.493 | -5.206 |
| F16 | -437.7 | -165.4 | 233.6 | -1.726 | -1.909 | 1.133 |
| C17 | -235.7 | -74.1 | 19.6 | -4.031 | -2.829 | -11.219 |
| C18 | -111.9 | -91.4 | -47.4 | 1.250 | 2.794 | 21.342 |
| H19 | 118.5 | 471.5 | -193.1 | -1.194 | -3.500 | 3.401 |
| H20 | -2.5 | 377.2 | -66.9 | -0.244 | 0.594 | 0.136 |
| H21 | 280.9 | 282.3 | -153.7 | -2.031 | 0.074 | 0.561 |
| H22 | 57.5 | 171.7 | 16.5 | 0.986 | -1.369 | 1.504 |
| H23 | 108.5 | 42.7 | -181.2 | -3.193 | 1.561 | -5.281 |
| H24 | 268.3 | 20.6 | -140.5 | 16.267 | -1.237 | -5.509 |
| H25 | 209.4 | -111.8 | 53.5 | -1.848 | 0.013 | -3.390 |
| H26 | 127.9 | -306.0 | -58.7 | -1.225 | -6.810 | 3.799 |
| H27 | 180.1 | -320.0 | -296.9 | 0.425 | -5.345 | -3.281 |
| H28 | 189.3 | -118.8 | -308.5 | -0.293 | -5.765 | 1.621 |
| H29 | 85.7 | -64.9 | 232.3 | -1.555 | -0.388 | 0.687 |
| H30 | -146.2 | -45.2 | 354.9 | 0.262 | 0.312 | -5.793 |
| H31 | -337.0 | -87.3 | -48.9 | 4.189 | 1.014 | 2.610 |
| H32 | -112.4 | -107.6 | -136.0 | 0.625 | -2.746 | -17.205 |